Bond strengths (calculated, gas phase, 298.15 K, ±2 kJ/mol)

CCc1ncccc1C#N

bond	radicals formed	bond dissociation enthalpy (kJ/mol)
C-C	methyl radical, [CH3] + [CH2]c1ncccc1C#N	330
C-H	C[CH]c1ncccc1C#N + hydrogen atom, [H]	364
C-C	ethyl radical, [CH2]C + N#Cc1[c]nccc1	424
C-H	[CH2]Cc1ncccc1C#N + hydrogen atom, [H]	428
C-H	CCc1n[c]ccc1C#N + hydrogen atom, [H]	450
C-H	CCc1ncc[c]c1C#N + hydrogen atom, [H]	476
C-H	CCc1nc[c]cc1C#N + hydrogen atom, [H]	478
C-C	CCc1[c]cccn1 + [C]#N	558

C=CCOC=CCCO

bond	radicals formed	bond dissociation enthalpy (kJ/mol)
C-O	allyl radical, [CH2]C=C + [O]C=CCCO	190
C-C	[CH2]C=COCC=C + [CH2]O	296
C-H	C=C[CH]OC=CCCO + hydrogen atom, [H]	343
C-H	C=CCOC=C[CH]CO + hydrogen atom, [H]	354
C-H	C=CCOC=CC[CH]O + hydrogen atom, [H]	391
C-O	[CH2]CC=COCC=C + hydroxyl radical, [OH]	395
C-C	vinyl radical, [CH]=C + [CH2]OC=CCCO	408
C-O	C=CC[O] + [CH]=CCCO	416
C-C	[CH]=COCC=C + [CH2]CO	425
O-H	C=CCOC=CCC[O] + hydrogen atom, [H]	439
C-H	C=[C]COC=CCCO + hydrogen atom, [H]	452
C-H	C=CCO[C]=CCCO + hydrogen atom, [H]	454
C-H	C=CCOC=[C]CCO + hydrogen atom, [H]	459
C-H	[CH]=CCOC=CCCO + hydrogen atom, [H]	464

CCSC1CCCC1O

bond	radicals formed	bond dissociation enthalpy (kJ/mol)
C-S	CC[S] + OC1[CH]CCC1	307
C-S	ethyl radical, [CH2]C + OC1CCCC1[S]	307
C-C	methyl radical, [CH3] + [CH2]SC1CCCC1O	346
C-H	CCS[C]1CCCC1O + hydrogen atom, [H]	382
C-H	CCSC1CCC[C]1O + hydrogen atom, [H]	388
C-H	C[CH]SC1CCCC1O + hydrogen atom, [H]	389
C-O	CCSC1[CH]CCC1 + hydroxyl radical, [OH]	399
C-H	CCSC1[CH]CCC1O + hydrogen atom, [H]	405
C-H	CCSC1C[CH]CC1O + hydrogen atom, [H]	406
C-H	CCSC1CC[CH]C1O + hydrogen atom, [H]	413
C-H	[CH2]CSC1CCCC1O + hydrogen atom, [H]	420
O-H	CCSC1CCCC1[O] + hydrogen atom, [H]	445